# Reaction enthalpies from bond strengths, calculated (isolated molecules, 298.15 K, bond dissociation enthalpies in kcal/mol, ±0.4 kcal/mol)

NCSCCF + Cl → NCl + CSCCF: ΔH 28.3 kcal/mol
  broken: N-C in NCSCCF 80.2, Cl-H in Cl 103.0
  formed: N-Cl in NCl 61.3, C-H in CSCCF 93.6